Bonds broken and formed, computed (isolated molecules, 298.15 K, bond dissociation enthalpies in kcal/mol, ±0.5 kcal/mol)

O=[N+]([O-])CCCCl + chlorine, ClCl → hydrogen chloride, Cl + O=[N+]([O-])CCC(Cl)Cl: ΔH -25.7 kcal/mol
  broken: H-C in O=[N+]([O-])CCCCl 98.0, Cl-Cl in chlorine, ClCl 57.8
  formed: H-Cl in hydrogen chloride, Cl 103.0, C-Cl in O=[N+]([O-])CCC(Cl)Cl 78.5